Vibrations, computed (isolated molecules, harmonic)

CCO[C@H]1CCC[C@@](C(C)(C)C)([Si](C)(C)CC(N)=O)N1, C15H32N2O2Si

Harmonic vibrations (cm^-1): 30, 48, 52, 57, 81, 88, 111, 118, 120, 146, 153, 169, 186, 196, 205, 212, 231, 245, 255, 260, 265, 272, 286, 303, 313, 326, 334, 354, 368, 378, 397, 412, 422, 448, 502, 508, 526, 534, 550, 571, 592, 649, 665, 675, 696, 718, 750, 762, 775, 810, 825, 827, 838, 859, 862, 878, 889, 917, 926, 942, 949, 950, 955, 970, 998, 1040, 1052, 1077, 1080, 1089, 1118, 1141, 1153, 1166, 1182, 1186, 1190, 1190, 1209, 1238, 1254, 1257, 1264, 1290, 1297, 1307, 1321, 1352, 1370, 1378, 1381, 1397, 1398, 1402, 1409, 1412, 1429, 1439, 1455, 1461, 1465, 1470, 1473, 1482, 1487, 1493, 1494, 1494, 1498, 1503, 1509, 1515, 1516, 1521, 1532, 1535, 1635, 1739, 2907, 2994, 3024, 3030, 3030, 3032, 3033, 3033, 3037, 3039, 3049, 3052, 3061, 3082, 3095, 3096, 3098, 3103, 3104, 3107, 3111, 3120, 3129, 3130, 3130, 3132, 3134, 3135, 3135, 3540, 3549, 3682
Zero-point energy: 290.8 kcal/mol
Entropy at 298.15 K (vibrations below 60 cm^-1 counted as 60): 678.5 J/(mol K)
Rotational constants (GHz): 0.370, 0.272, 0.210

O=C(O)CNc1ccco1, C6H7NO3

Harmonic vibrations (cm^-1): 50, 59, 98, 146, 244, 299, 355, 487, 535, 598, 610, 623, 661, 674, 718, 746, 774, 862, 896, 912, 984, 1024, 1030, 1097, 1155, 1176, 1206, 1241, 1268, 1287, 1326, 1389, 1451, 1503, 1529, 1577, 1660, 1827, 2981, 3078, 3262, 3275, 3303, 3572, 3774
Zero-point energy: 81.9 kcal/mol
Entropy at 298.15 K (vibrations below 60 cm^-1 counted as 60): 397.8 J/(mol K)
Rotational constants (GHz): 4.747, 0.609, 0.545

CS[C@H]1[C@H](OCc2cnccn2)C[C@H](C)C[C@H]1N(C)C, C15H25N3OS

Harmonic vibrations (cm^-1): 20, 25, 35, 67, 75, 83, 108, 122, 136, 152, 162, 179, 203, 221, 240, 244, 248, 266, 283, 315, 335, 346, 365, 374, 410, 420, 462, 468, 498, 513, 528, 600, 619, 658, 696, 740, 765, 771, 826, 847, 854, 860, 898, 942, 960, 965, 968, 978, 989, 999, 1010, 1032, 1037, 1047, 1050, 1065, 1072, 1076, 1104, 1117, 1120, 1138, 1157, 1177, 1189, 1190, 1195, 1204, 1245, 1253, 1259, 1273, 1275, 1298, 1302, 1313, 1316, 1320, 1344, 1350, 1368, 1371, 1388, 1399, 1403, 1414, 1429, 1436, 1444, 1471, 1478, 1488, 1494, 1495, 1500, 1504, 1506, 1507, 1512, 1512, 1517, 1531, 1585, 1625, 2925, 2942, 2958, 2997, 3011, 3025, 3027, 3036, 3044, 3046, 3048, 3052, 3076, 3086, 3087, 3096, 3100, 3107, 3129, 3133, 3137, 3152, 3176, 3193, 3214
Zero-point energy: 245.2 kcal/mol
Entropy at 298.15 K (vibrations below 60 cm^-1 counted as 60): 622.7 J/(mol K)
Rotational constants (GHz): 0.560, 0.166, 0.149

CS[C@H]1[C@H](OCc2cnccn2)C[C@@H](C)C[C@@H]1N(C)C, C15H25N3OS

Harmonic vibrations (cm^-1): 11, 22, 33, 64, 76, 90, 107, 124, 140, 161, 188, 197, 212, 216, 224, 234, 242, 257, 266, 298, 327, 351, 384, 391, 411, 424, 443, 449, 471, 505, 526, 582, 611, 642, 681, 727, 764, 778, 831, 846, 852, 860, 887, 950, 962, 964, 973, 982, 988, 993, 1004, 1031, 1035, 1044, 1050, 1070, 1075, 1078, 1103, 1121, 1129, 1141, 1158, 1168, 1185, 1189, 1192, 1196, 1232, 1249, 1257, 1276, 1278, 1300, 1314, 1319, 1327, 1343, 1350, 1366, 1368, 1377, 1388, 1395, 1417, 1422, 1433, 1438, 1445, 1471, 1474, 1486, 1489, 1494, 1496, 1499, 1504, 1510, 1511, 1512, 1513, 1526, 1585, 1626, 2952, 2958, 3000, 3011, 3019, 3024, 3029, 3034, 3035, 3040, 3043, 3045, 3061, 3077, 3080, 3081, 3108, 3108, 3110, 3122, 3127, 3144, 3174, 3192, 3218
Zero-point energy: 245.1 kcal/mol
Entropy at 298.15 K (vibrations below 60 cm^-1 counted as 60): 622.1 J/(mol K)
Rotational constants (GHz): 0.593, 0.161, 0.145

CC(=O)Nc1ccnc(C#N)c1, C8H7N3O

Harmonic vibrations (cm^-1): 31, 46, 78, 116, 141, 193, 246, 323, 345, 367, 482, 492, 537, 544, 564, 612, 649, 690, 747, 791, 877, 887, 904, 997, 1006, 1007, 1028, 1059, 1121, 1190, 1249, 1276, 1312, 1344, 1404, 1413, 1478, 1497, 1510, 1551, 1629, 1641, 1780, 2288, 3055, 3130, 3173, 3188, 3192, 3264, 3631
Zero-point energy: 88.7 kcal/mol
Entropy at 298.15 K (vibrations below 60 cm^-1 counted as 60): 436.0 J/(mol K)
Rotational constants (GHz): 2.433, 0.485, 0.405

CO[C@@H]1CC[C@@H](c2ccco2)CC1, C11H16O2

Harmonic vibrations (cm^-1): 45, 51, 74, 91, 157, 199, 226, 232, 283, 312, 357, 408, 471, 472, 493, 533, 610, 702, 744, 767, 799, 814, 826, 874, 893, 903, 915, 946, 964, 990, 1025, 1041, 1051, 1070, 1098, 1120, 1142, 1153, 1177, 1182, 1185, 1222, 1235, 1245, 1261, 1280, 1291, 1322, 1328, 1341, 1351, 1372, 1396, 1400, 1414, 1423, 1481, 1488, 1494, 1501, 1503, 1510, 1519, 1554, 1643, 2953, 2998, 3024, 3029, 3033, 3035, 3039, 3058, 3083, 3086, 3089, 3095, 3136, 3255, 3267, 3292
Zero-point energy: 159.3 kcal/mol
Entropy at 298.15 K (vibrations below 60 cm^-1 counted as 60): 457.9 J/(mol K)
Rotational constants (GHz): 2.658, 0.348, 0.340